Conformers (computed, gas phase, atoms numbered as in the SMILES, hydrogens last, ±0.4 kJ/mol)

CS(=O)(=O)[C@@H]1C[C@@H](CN)CCc2ccccc21:

conformer: shape | relative energy (kJ/mol)
1: C1-S2-C5-C6 -165°; C6-C7-C8-N9 -172°; C7-C8-N9-H27 -63° | 0.0
2: C1-S2-C5-C6 -49°; C6-C7-C8-N9 -68°; C7-C8-N9-H27 166° | 1.5
3: C1-S2-C5-C6 -176°; C6-C7-C8-N9 -54°; C7-C8-N9-H27 79° | 3.2
4: C1-S2-C5-C6 -49°; C6-C7-C8-N9 61°; C7-C8-N9-H27 72° | 8.5
5: C1-S2-C5-C6 -49°; C6-C7-C8-N9 -174°; C7-C8-N9-H27 68° | 9.4

CS(=O)(=O)[C@@H]1C[C@H](CN)CCc2ccccc21:

1: C1-S2-C5-C6 -55°; C6-C7-C8-N9 66°; C7-C8-N9-H27 -172° | 0.0
2: C1-S2-C5-C6 -177°; C6-C7-C8-N9 68°; C7-C8-N9-H27 55° | 0.7
3: C1-S2-C5-C6 -175°; C6-C7-C8-N9 170°; C7-C8-N9-H27 170° | 1.2
4: C1-S2-C5-C6 -175°; C6-C7-C8-N9 61°; C7-C8-N9-H27 -64° | 1.9
5: C1-S2-C5-C6 -175°; C6-C7-C8-N9 62°; C7-C8-N9-H27 167° | 3.7